Bond dissociation enthalpies of O=CCNC(=O)NCBr (calculated, gas phase, 298.15 K, machine-learned potential, ±0.02 eV)

bond: radicals formed, bond dissociation enthalpy (eV)
N-H: O=CC[N]C(=O)NCBr + [H], 4.593
N-H: O=CCNC(=O)[N]CBr + [H], 4.532
C-N: [NH]CC=O + O=[C]NCBr, 4.233
C-H: O=CCNC(=O)N[CH]Br + [H], 4.197
C-N: O=[C]NCC=O + [NH]CBr, 4.155
C-N: [NH]C(=O)NCC=O + [CH2]Br, 4.009
C-H: O=[C]CNC(=O)NCBr + [H], 3.991
C-N: [CH2]C=O + [NH]C(=O)NCBr, 3.736
C-H: O=C[CH]NC(=O)NCBr + [H], 3.456
C-C: [CH]=O + [CH2]NC(=O)NCBr, 3.417
C-Br: [CH2]NC(=O)NCC=O + [Br], 2.852